Calculated bond strengths (isolated molecules, 298.15 K, from a machine-learned potential, ±0.02 eV)

CC(=O)c1cc(-c2ccccc2)nc(C(C)C)n1:

bond,radicals formed,bond dissociation enthalpy (eV)
C-C,[CH3] (methyl radical) + CC(C)c1nc([C]=O)cc(-c2ccccc2)n1,3.874
C-C,C[C]=O (acetyl radical) + CC(C)c1n[c]cc(-c2ccccc2)n1,4.013
C-C,CC(=O)c1c[c]nc(C(C)C)n1 + [c]1ccccc1 (phenyl radical),4.969
C-C,CC(=O)c1cc(-c2ccccc2)n[c]n1 + C[CH]C (isopropyl radical),4.368
C-C,C[CH]c1nc(C(C)=O)cc(-c2ccccc2)n1 + [CH3] (methyl radical),3.385
C-H,[CH2]C(=O)c1cc(-c2ccccc2)nc(C(C)C)n1 + [H] (hydrogen atom),4.135
C-H,CC(=O)c1[c]c(-c2ccccc2)nc(C(C)C)n1 + [H] (hydrogen atom),4.980
C-H,CC(=O)c1cc(-c2[c]cccc2)nc(C(C)C)n1 + [H] (hydrogen atom),4.855
C-H,CC(=O)c1cc(-c2c[c]ccc2)nc(C(C)C)n1 + [H] (hydrogen atom),4.888
C-H,CC(=O)c1cc(-c2cc[c]cc2)nc(C(C)C)n1 + [H] (hydrogen atom),4.897
C-H,C[C](C)c1nc(C(C)=O)cc(-c2ccccc2)n1 + [H] (hydrogen atom),3.723
C-H,[CH2]C(C)c1nc(C(C)=O)cc(-c2ccccc2)n1 + [H] (hydrogen atom),4.443

CC(=O)c1cc(C#N)nc(CN)n1:

bond,radicals formed,bond dissociation enthalpy (eV)
C-C,[CH3] (methyl radical) + N#Cc1cc([C]=O)nc(CN)n1,3.919
C-C,C[C]=O (acetyl radical) + N#Cc1c[c]nc(CN)n1,3.992
C-C,CC(=O)c1c[c]nc(CN)n1 + [C]#N,5.348
C-C,CC(=O)c1cc(C#N)n[c]n1 + [CH2]N,4.189
C-N,[CH2]c1nc(C#N)cc(C(C)=O)n1 + [NH2] (amino radical),3.303
C-H,[CH2]C(=O)c1cc(C#N)nc(CN)n1 + [H] (hydrogen atom),4.132
C-H,CC(=O)c1[c]c(C#N)nc(CN)n1 + [H] (hydrogen atom),5.121
C-H,CC(=O)c1cc(C#N)nc([CH]N)n1 + [H] (hydrogen atom),3.236
N-H,CC(=O)c1cc(C#N)nc(C[NH])n1 + [H] (hydrogen atom),4.373

CC(=O)c1cc(C(C)(C)C)ncn1:

bond,radicals formed,bond dissociation enthalpy (eV)
C-C,[CH3] (methyl radical) + CC(C)(C)c1cc([C]=O)ncn1,3.877
C-C,C[C]=O (acetyl radical) + CC(C)(C)c1c[c]ncn1,4.012
C-C,CC(=O)c1c[c]ncn1 + C[C](C)C (tert-butyl radical),4.226
C-C,C[C](C)c1cc(C(C)=O)ncn1 + [CH3] (methyl radical),3.290
C-H,[CH2]C(=O)c1cc(C(C)(C)C)ncn1 + [H] (hydrogen atom),4.136
C-H,CC(=O)c1[c]c(C(C)(C)C)ncn1 + [H] (hydrogen atom),4.980
C-H,[CH2]C(C)(C)c1cc(C(C)=O)ncn1 + [H] (hydrogen atom),4.450
C-H,CC(=O)c1cc(C(C)(C)C)n[c]n1 + [H] (hydrogen atom),4.707